Calculated forces (eV/Å, ±0.009) and positions (Å), distorted molecules. Atoms in the order of the SMILES, hydrogens last

## CN(C)[C@H]1CC[C@H](Br)CC1

Energy above the relaxed shape: 0.160 eV

C1: force (0.015, -0.014, -0.032); at (-0.181, 1.455, -1.957)
N2: force (0.006, 0.007, 0.010); at (0.186, 1.163, -0.581)
C3: force (-0.014, 0.001, -0.018); at (1.132, 2.166, -0.121)
C4: force (-0.002, 0.002, 0.007); at (0.729, -0.194, -0.443)
C5: force (-0.031, -0.022, -0.012); at (1.083, -0.508, 1.013)
C6: force (-0.089, -0.002, 0.051); at (-0.152, -0.442, 1.905)
C7: force (-2.023, 0.240, 1.362); at (-1.256, -1.368, 1.422)
Br8: force (-0.011, 0.036, -0.009); at (-0.755, -3.242, 1.792)
C9: force (-0.065, -0.011, 0.060); at (-1.549, -1.202, -0.060)
C10: force (0.003, -0.019, 0.037); at (-0.279, -1.249, -0.903)
H11: force (0.007, 0.009, 0.002); at (-1.016, 0.837, -2.278)
H12: force (0.000, 0.001, 0.002); at (-0.492, 2.495, -2.030)
H13: force (-0.017, 0.004, 0.019); at (0.657, 1.297, -2.657)
H14: force (0.002, -0.006, -0.006); at (2.108, 2.087, -0.626)
H15: force (0.002, 0.004, 0.000); at (0.725, 3.155, -0.322)
H16: force (0.004, 0.001, 0.019); at (1.293, 2.087, 0.950)
H17: force (0.015, -0.002, -0.011); at (1.641, -0.286, -1.056)
H18: force (0.014, -0.008, 0.000); at (1.500, -1.515, 1.044)
H19: force (0.002, 0.008, 0.007); at (1.856, 0.158, 1.391)
H20: force (0.003, 0.003, -0.005); at (0.103, -0.674, 2.939)
H21: force (0.000, 0.006, 0.003); at (-0.560, 0.572, 1.877)
H22: force (2.194, -0.265, -1.458); at (-2.248, -1.231, 2.075)
H23: force (0.002, 0.007, -0.005); at (-2.260, -1.960, -0.385)
H24: force (-0.011, 0.013, -0.006); at (-2.020, -0.223, -0.177)
H25: force (-0.009, -0.001, -0.007); at (-0.524, -1.137, -1.957)
H26: force (0.003, 0.008, -0.010); at (0.191, -2.228, -0.796)

Bond to hydrogen, length, relaxed length, force on H away from its neighbour:
C1–H11 1.087 1.087 -0.011
C1–H12 1.088 1.088 0.001
C1–H13 1.103 1.103 -0.026
C3–H14 1.102 1.102 0.005
C3–H15 1.088 1.088 0.003
C3–H16 1.086 1.086 0.019
C4–H17 1.103 1.103 0.019
C5–H18 1.090 1.090 0.013
C5–H19 1.088 1.088 0.009
C6–H20 1.090 1.090 -0.005
C6–H21 1.093 1.093 0.005
C7–H22 1.196 1.086 -2.647
C9–H23 1.089 1.089 -0.005
C9–H24 1.093 1.093 0.017
C10–H25 1.088 1.088 0.009
C10–H26 1.091 1.091 -0.007

## C=CO[C@@H](/C=C/NC(C)=O)C(=O)OC

Energy above the relaxed shape: 4.439 eV

C1: force (1.301, 5.909, 2.092); at (-3.649, 0.957, 1.006)
C2: force (-5.472, 0.608, -0.579); at (-2.570, 1.912, 1.196)
O3: force (-5.340, 10.821, 3.475); at (-1.253, 1.831, 0.847)
C4: force (4.028, -12.930, -1.645); at (-0.944, 0.760, 0.416)
C5: force (0.895, 0.947, -1.057); at (0.476, 0.746, 0.061)
C6: force (-1.858, -2.943, -2.875); at (0.871, 0.409, -1.143)
N7: force (1.450, 2.857, 5.969); at (2.175, 0.386, -1.660)
C8: force (0.463, -0.229, -1.902); at (2.550, -0.204, -2.780)
C9: force (-1.498, -2.688, -1.411); at (4.143, -0.023, -3.091)
O10: force (1.913, -0.233, -0.689); at (1.641, -0.705, -3.440)
C11: force (0.773, -1.425, 5.583); at (-0.972, -0.258, 1.628)
O12: force (-0.972, -0.680, -4.138); at (-0.621, 0.074, 2.810)
O13: force (0.157, -0.070, -0.200); at (-1.400, -1.533, 1.402)
C14: force (1.496, 4.196, -0.969); at (-1.267, -2.614, 2.505)
H15: force (2.624, -0.545, -0.744); at (-4.736, 1.275, 1.327)
H16: force (0.360, -3.336, -0.705); at (-3.420, -0.016, 0.912)
H17: force (1.476, -1.622, -0.176); at (-2.977, 2.967, 1.407)
H18: force (-0.418, 1.081, -0.620); at (-1.521, 0.149, -0.298)
H19: force (0.586, 0.443, 1.404); at (1.154, 1.304, 0.638)
H20: force (1.954, 1.160, 0.641); at (0.055, -0.129, -1.776)
H21: force (-1.783, -1.168, -2.784); at (2.890, 0.757, -0.885)
H22: force (0.099, 0.358, 2.689); at (4.206, 0.062, -4.275)
H23: force (-0.771, 2.656, -0.147); at (4.610, -1.110, -2.880)
H24: force (-0.236, -1.124, -1.127); at (4.554, 0.813, -2.451)
H25: force (0.044, -1.372, -0.722); at (-1.452, -3.501, 1.996)
H26: force (-0.373, -0.802, -0.147); at (-0.268, -2.400, 2.915)
H27: force (-0.901, 0.132, 0.783); at (-1.984, -2.381, 3.241)

Bond to hydrogen, length, relaxed length, force on H away from its neighbour:
C1–H15 1.177 1.078 -2.773
C1–H16 1.004 1.079 3.381
C2–H17 1.150 1.079 -2.042
C4–H18 1.103 1.091 0.021
C5–H19 1.051 1.083 1.384
C6–H20 1.164 1.080 -2.254
N7–H21 1.118 1.005 -3.458
C9–H22 1.189 1.086 -2.647
C9–H23 1.202 1.090 -2.728
C9–H24 1.130 1.087 -1.555
C14–H25 1.039 1.084 1.517
C14–H26 1.101 1.087 -0.549
C14–H27 1.054 1.087 1.189